Reaction thermochemistry, computed (isolated molecules, 298.15 K, from a machine-learned potential, ±3 kJ/mol)

reaction	type	ΔH (kJ/mol)
O=[N+]([O-])c1ccc(C(O)(O)CCl)cc1 + ClCl -> O=[N+]([O-])c1ccc(C(O)(O)CCl)cc1Cl + Cl	chlorination of the aromatic ring	-92
O=[N+]([O-])c1ccc(C(O)(O)CCl)cc1 + O[N+](=O)[O-] -> O=[N+]([O-])c1ccc(C(O)(O)CCl)cc1[N+](=O)[O-] + O	nitration of the aromatic ring with nitric acid	-78
O=[N+]([O-])c1ccc(C(O)(O)CCl)cc1 + C -> CCCl + O=[N+]([O-])c1ccc(C(O)O)cc1	exchange of groups with methane	30
O=[N+]([O-])c1ccc(C(O)(O)CCl)cc1 + ClCl -> O=[N+]([O-])c1ccc(C(O)(O)CCl)c(Cl)c1 + Cl	chlorination of the aromatic ring	-101
O=[N+]([O-])c1ccc(CC(O)(O)Br)cc1 + C -> CC(O)(O)Br + Cc1ccc([N+](=O)[O-])cc1	exchange of groups with methane	13
O=[N+]([O-])c1ccc(CC(O)(O)Br)cc1 + Cl -> O=[N+]([O-])c1ccc(CC(O)(O)Cl)cc1 + Br	exchange of bromine for chlorine	4
O=[N+]([O-])c1ccc(CC(O)(O)Br)cc1 + O[N+](=O)[O-] -> O=[N+]([O-])c1ccc(CC(O)(O)Br)cc1[N+](=O)[O-] + O	nitration of the aromatic ring with nitric acid	-75
O=[N+]([O-])c1ccc(CC(O)(O)Br)cc1 + N -> NC(O)(O)Cc1ccc([N+](=O)[O-])cc1 + Br	exchange of bromine for amino	-11
O=[N+]([O-])c1ccc(CC(O)(O)[SiH3])cc1 + C -> CC(O)(O)[SiH3] + Cc1ccc([N+](=O)[O-])cc1	exchange of groups with methane	12
O=[N+]([O-])c1ccc(CC(O)(O)[SiH3])cc1 + O[N+](=O)[O-] -> O=[N+]([O-])c1ccc(CC(O)(O)[SiH3])cc1[N+](=O)[O-] + O	nitration of the aromatic ring with nitric acid	-80
O=[N+]([O-])c1ccc(CC(O)(O)[SiH3])cc1 -> O=[N+]([O-])c1ccc(C=C(O)[SiH3])cc1 + O	loss of water	38
O=[N+]([O-])c1ccc(CC(O)(O)[SiH3])cc1 + C -> CCc1ccc([N+](=O)[O-])cc1 + OC(O)[SiH3]	exchange of groups with methane	36
OB(O)C(O)(O)CBr -> OB(O)C(O)=CBr + O	loss of water	37
OB(O)C(O)(O)CBr + C -> CCBr + OB(O)C(O)O	exchange of groups with methane	37
OB(O)C(O)(O)CBr + C -> CBr + CC(O)(O)B(O)O	exchange of groups with methane	21
OB(O)C(O)(O)CBr + Cl -> OB(O)C(O)(O)CCl + Br	exchange of bromine for chlorine	10